## Tautomers (calculated, isolated molecules, 298.15 K, from a machine-learned potential, ±0.4 kcal/mol)

| tautomer A | tautomer B | ΔH (A to B) (kcal/mol) | ΔG (A to B) (kcal/mol) |
| --- | --- | --- | --- |
| C=C(O)CC(C)CSC | CSCC(C)CC(C)=O | -12.5 | -13.0 |
| CSCC(C)C=C(C)O | CSCC(C)CC(C)=O | -13.0 | -12.5 |
| OC=COC(O)=CBr | O=CCOC(=O)CBr | -30.5 | -30.3 |
| O=CCOC(O)=CBr | O=CCOC(=O)CBr | -23.7 | -23.9 |
| O=C(CBr)OC=CO | O=CCOC(=O)CBr | -6.7 | -6.5 |
| N=c1ncc(Cl)c[nH]1 | Nc1ncc(Cl)cn1 | -18.9 | -18.7 |